# Calculated conformers (isolated molecules, atoms numbered as in the SMILES, hydrogens last, ±0.004 eV)

## CC(C)(C)NC(=O)[C@@H]1CNSC[C@@](S)(B(O)O)C1

conformer: shape, energy above the lowest (eV)
1: C1-C2-N5-C6 -64°; C2-N5-C6-O7 6°; N5-C6-C8-C9 -149°; C12-C13-S14-H35 -77°; C12-C13-B15-O16 25°, 0.000
2: C1-C2-N5-C6 177°; C2-N5-C6-O7 6°; N5-C6-C8-C9 -152°; C12-C13-S14-H35 -74°; C12-C13-B15-O16 31°, 0.212
3: C1-C2-N5-C6 63°; C2-N5-C6-O7 0°; N5-C6-C8-C9 20°; C12-C13-S14-H35 -105°; C12-C13-B15-O16 146°, 0.232

## NS(=O)(=O)[C@@H]1CO[C@@H]2N[C@@H](F)C[C@@H]12

1: H14-N1-S2-O3 1°; N1-S2-C5-C6 58°, 0.000
2: H14-N1-S2-O3 9°; N1-S2-C5-C6 -60°, 0.000
3: H14-N1-S2-O3 -124°; N1-S2-C5-C6 -60°, 0.129
4: H14-N1-S2-O3 -6°; N1-S2-C5-C6 -178°, 0.141
5: H14-N1-S2-O3 3°; N1-S2-C5-C6 60°, 0.147

## NS(=O)(=O)[C@@H]1CO[C@@H]2N[C@H](F)C[C@@H]12

1: H14-N1-S2-O3 -2°; N1-S2-C5-C6 59°, 0.000
2: H14-N1-S2-O3 8°; N1-S2-C5-C6 -62°, 0.027
3: H14-N1-S2-O3 -3°; N1-S2-C5-C6 179°, 0.029
4: H14-N1-S2-O3 125°; N1-S2-C5-C6 58°, 0.160
5: H14-N1-S2-O3 133°; N1-S2-C5-C6 -61°, 0.176

## NS(=O)(=O)[C@@H]1CO[C@H]2N[C@@H](F)C[C@H]21

1: H14-N1-S2-O3 -1°; N1-S2-C5-C6 -63°, 0.000
2: H14-N1-S2-O3 -135°; N1-S2-C5-C6 -178°, 0.011
3: H14-N1-S2-O3 2°; N1-S2-C5-C6 -62°, 0.017
4: H14-N1-S2-O3 -135°; N1-S2-C5-C6 -179°, 0.031
5: H14-N1-S2-O3 -1°; N1-S2-C5-C6 61°, 0.037

## C=CCCC(=O)CC(C)=O

1: C1-C2-C3-C4 10°; C2-C3-C4-C5 73°; C3-C4-C5-O6 17°; C4-C5-C7-C8 87°; C5-C7-C8-C9 86°, 0.000
2: C1-C2-C3-C4 118°; C2-C3-C4-C5 178°; C3-C4-C5-O6 4°; C4-C5-C7-C8 90°; C5-C7-C8-C9 89°, 0.001
3: C1-C2-C3-C4 125°; C2-C3-C4-C5 -62°; C3-C4-C5-O6 111°; C4-C5-C7-C8 100°; C5-C7-C8-C9 70°, 0.001
4: C1-C2-C3-C4 115°; C2-C3-C4-C5 68°; C3-C4-C5-O6 9°; C4-C5-C7-C8 88°; C5-C7-C8-C9 86°, 0.002
5: C1-C2-C3-C4 -117°; C2-C3-C4-C5 -177°; C3-C4-C5-O6 6°; C4-C5-C7-C8 89°; C5-C7-C8-C9 88°, 0.006

## O=C(CF)Nc1ncccc1C(=O)C1(NO)CCCCC1

1: O1-C2-C3-F4 -175°; O1-C2-N5-C6 3°; C2-N5-C6-N7 137°; C10-C11-C12-O13 -47°; C11-C12-C14-N15 91°; C12 on C14 equatorial; N15 on C14 axial; hydrogen bond O16-H···O1 1.92 Å, 0.000
2: O1-C2-C3-F4 -176°; O1-C2-N5-C6 -3°; C2-N5-C6-N7 -35°; C10-C11-C12-O13 -147°; C11-C12-C14-N15 24°; C12 on C14 equatorial; N15 on C14 axial; hydrogen bond N5-H···O13 1.94 Å, 0.075
3: O1-C2-C3-F4 130°; O1-C2-N5-C6 163°; C2-N5-C6-N7 -8°; C10-C11-C12-O13 63°; C11-C12-C14-N15 -130°; C12 on C14 axial; N15 on C14 equatorial; hydrogen bond N5-H···O16 1.85 Å, 0.176
4: O1-C2-C3-F4 173°; O1-C2-N5-C6 -7°; C2-N5-C6-N7 -135°; C10-C11-C12-O13 59°; C11-C12-C14-N15 -149°; C12 on C14 equatorial; N15 on C14 axial, 0.187
5: O1-C2-C3-F4 16°; O1-C2-N5-C6 6°; C2-N5-C6-N7 30°; C10-C11-C12-O13 166°; C11-C12-C14-N15 57°; C12 on C14 equatorial; N15 on C14 axial; hydrogen bond N5-H···O13 1.81 Å, 0.251